Electron affinities of radicals (computed, gas phase, 298.15 K, from a machine-learned potential, ±0.02 eV):

| radical | anion | electron affinity (eV) |
| --- | --- | --- |
| C=CN1CCO[C](C(=O)O)C1 | C=CN1CCO[C-](C(=O)O)C1 | 1.651 |